## Computed reaction energies (gas phase, 298.15 K, from a machine-learned potential, ±3 kJ/mol)

reaction: type; reaction enthalpy (kJ/mol)
- C=CN1CCC(C#N)C1 + hydrogen bromide (Br) -> N#CC1CCN(CCBr)C1: addition of hydrogen bromide to the C=C bond; -47.3
- C=CN1CCC(C#N)C1 + hydrogen bromide (Br) -> CC(Br)N1CCC(C#N)C1: addition of hydrogen bromide to the C=C bond; -86.1
- C=CN1CCC(C#N)C1 + hydrogen chloride (Cl) -> CC(Cl)N1CCC(C#N)C1: addition of hydrogen chloride to the C=C bond; -72.7
- C=CN1CCC(C#N)C1 + hydrogen chloride (Cl) -> N#CC1CCN(CCCl)C1: addition of hydrogen chloride to the C=C bond; -38.2
- O=C(O)C1CN=NN1 + chlorine (ClCl) -> O=C(O)C1(Cl)CN=NN1 + hydrogen chloride (Cl): chlorination of a saturated carbon; -117.0
- O=C(O)C1CN=NN1 + chlorine (ClCl) -> O=C(O)C1NN=NC1Cl + hydrogen chloride (Cl): chlorination of a saturated carbon; -112.1
- O=C(O)C1CN=NN1 + methanol (CO) -> COC(=O)C1CN=NN1 + water (O): esterification with methanol; -22.7
- O=C(O)C1CN=NN1 + methane (C) -> CC1CN=NN1 + formic acid (O=CO): exchange of groups with methane; 28.6
- O=[N+]([O-])Cn1cnnn1 + nitric acid (O[N+](=O)[O-]) -> O=[N+]([O-])Cn1nnnc1[N+](=O)[O-] + water (O): nitration of the aromatic ring with nitric acid; -70.3
- O=[N+]([O-])Cn1cnnn1 + chlorine (ClCl) -> O=[N+]([O-])C(Cl)n1cnnn1 + hydrogen chloride (Cl): chlorination of a saturated carbon; -90.2
- O=[N+]([O-])Cn1cnnn1 + 3 hydrogen ([H][H]) -> NCn1cnnn1 + 2 water (O): reduction of the nitro group with hydrogen; -473.5
- O=[N+]([O-])Cn1cnnn1 + chlorine (ClCl) -> O=[N+]([O-])Cn1nnnc1Cl + hydrogen chloride (Cl): chlorination of the aromatic ring; -104.3